Electron affinities of radicals (calculated, gas phase, 298.15 K, ±0.5 kcal/mol)

| radical | anion | electron affinity (kcal/mol) |
| --- | --- | --- |
| CCc1cc([NH])nc(N)c1 | CCc1cc([NH-])nc(N)c1 | 43.4 |